Distorted molecules: calculated positions (bohr), displacements from the relaxed shape (bohr), forces (hartree/bohr, ±0.00018) and work on the way back, half of force times distance (hartree); atoms in the order of the SMILES, hydrogens last

# C=C(/C=C\Br)COC

| atom | x (bohr) | y (bohr) | z (bohr) | dx (bohr) | dy (bohr) | dz (bohr) | Fx (hartree/bohr) | Fy (hartree/bohr) | Fz (hartree/bohr) | work (hartree) |
| --- | --- | --- | --- | --- | --- | --- | --- | --- | --- | --- |
| C1 | -2.257 | -0.883 | 3.218 | -0.001 | -0.130 | 0.105 | 0.0022 | -0.0245 | -0.1360 | 0.0055 |
| C2 | -0.402 | 0.243 | 1.703 | -0.042 | -0.042 | -0.086 | -0.0216 | -0.0106 | 0.0428 | 0.0012 |
| C3 | 1.317 | 1.822 | 3.050 | -0.037 | -0.187 | -0.049 | 0.0608 | 0.0587 | -0.0113 | 0.0063 |
| C4 | 3.456 | 3.297 | 2.536 | 0.077 | -0.030 | 0.174 | -0.0206 | -0.0220 | -0.0343 | 0.0034 |
| Br5 | 5.002 | 3.558 | -1.030 | 0.138 | 0.113 | -0.154 | -0.0130 | -0.0037 | 0.0357 | 0.0039 |
| C6 | 0.037 | -0.041 | -1.004 | 0.042 | 0.259 | -0.039 | -0.0297 | -0.1378 | 0.0423 | 0.0193 |
| O7 | -1.808 | -2.093 | -1.775 | 0.071 | -0.095 | 0.006 | 0.0347 | 0.0561 | 0.0296 | 0.0013 |
| C8 | -1.498 | -2.468 | -4.320 | 0.077 | 0.106 | 0.042 | -0.0762 | -0.0323 | -0.0097 | 0.0048 |
| H9 | -3.767 | -2.149 | 2.240 | -0.195 | -0.113 | 0.004 | 0.0325 | 0.0250 | 0.0238 | 0.0045 |
| H10 | -2.506 | -0.216 | 4.955 | -0.018 | 0.099 | -0.140 | -0.0072 | 0.0184 | 0.0742 | 0.0042 |
| H11 | 0.693 | 2.297 | 4.855 | -0.200 | 0.017 | -0.225 | -0.0067 | 0.0008 | 0.0370 | 0.0035 |
| H12 | 4.553 | 4.607 | 3.748 | 0.161 | 0.099 | 0.073 | -0.0164 | -0.0164 | -0.0065 | 0.0024 |
| H13 | 1.771 | -1.069 | -1.277 | -0.106 | 0.039 | -0.003 | 0.0171 | 0.0137 | -0.0065 | 0.0006 |
| H14 | -0.227 | 1.536 | -1.975 | -0.133 | 0.088 | 0.098 | -0.0083 | 0.0685 | -0.0480 | -0.0012 |
| H15 | -3.051 | -4.059 | -4.380 | 0.018 | -0.176 | 0.498 | 0.0190 | 0.0350 | -0.0309 | 0.0106 |
| H16 | 0.112 | -3.481 | -4.871 | -0.148 | -0.020 | -0.157 | 0.0368 | -0.0053 | -0.0048 | 0.0023 |
| H17 | -1.763 | -0.661 | -5.411 | -0.041 | 0.213 | 0.119 | -0.0032 | -0.0235 | 0.0025 | 0.0023 |

Sum of the work: 0.0750 hartree. Energy above the relaxed shape: 0.0774 hartree

# Cc1ccc(C[C@@H](C)OC(=O)CC=O)cc1

| atom | x (bohr) | y (bohr) | z (bohr) | dx (bohr) | dy (bohr) | dz (bohr) | Fx (hartree/bohr) | Fy (hartree/bohr) | Fz (hartree/bohr) | work (hartree) |
| --- | --- | --- | --- | --- | --- | --- | --- | --- | --- | --- |
| C1 | 2.043 | 7.341 | 3.040 | 0.000 | 0.000 | 0.000 | 0.0000 | 0.0003 | 0.0001 | 0.0000 |
| C2 | 0.553 | 5.037 | 2.312 | 0.000 | 0.000 | 0.000 | -0.0002 | -0.0002 | -0.0003 | 0.0000 |
| C3 | 0.060 | 3.137 | 4.078 | 0.000 | 0.000 | 0.000 | 0.0002 | 0.0004 | -0.0006 | 0.0000 |
| C4 | -1.339 | 1.017 | 3.426 | 0.000 | 0.000 | 0.000 | -0.0027 | -0.0051 | -0.0005 | 0.0000 |
| C5 | -2.288 | 0.720 | 0.983 | 0.000 | 0.000 | 0.000 | -0.0105 | -0.0038 | -0.0153 | 0.0000 |
| C6 | -3.766 | -1.616 | 0.105 | -0.082 | 0.026 | -0.139 | 0.0518 | -0.0176 | 0.1012 | 0.0094 |
| C7 | -1.917 | -3.884 | -0.093 | 0.000 | 0.000 | 0.000 | -0.0128 | 0.0080 | -0.0118 | 0.0000 |
| C8 | -3.242 | -6.251 | -0.987 | 0.000 | 0.000 | 0.000 | 0.0012 | -0.0015 | -0.0005 | 0.0000 |
| O9 | -0.086 | -3.103 | -1.968 | 0.000 | 0.000 | 0.000 | 0.0024 | -0.0019 | -0.0001 | 0.0000 |
| C10 | 2.259 | -4.030 | -1.727 | 0.000 | 0.000 | 0.000 | 0.0001 | 0.0006 | -0.0006 | 0.0000 |
| O11 | 2.889 | -5.586 | -0.192 | 0.000 | 0.000 | 0.000 | -0.0004 | 0.0000 | 0.0003 | 0.0000 |
| C12 | 3.982 | -2.777 | -3.621 | 0.000 | 0.000 | 0.000 | 0.0003 | -0.0003 | -0.0002 | 0.0000 |
| C13 | 3.743 | 0.068 | -3.494 | 0.000 | 0.000 | 0.000 | -0.0002 | 0.0007 | -0.0007 | 0.0000 |
| O14 | 3.633 | 1.400 | -5.338 | 0.000 | 0.000 | 0.000 | 0.0000 | -0.0005 | 0.0007 | 0.0000 |
| C15 | -1.794 | 2.608 | -0.779 | 0.000 | 0.000 | 0.000 | 0.0013 | 0.0021 | 0.0010 | 0.0000 |
| C16 | -0.397 | 4.737 | -0.123 | 0.000 | 0.000 | 0.000 | 0.0007 | 0.0003 | 0.0002 | 0.0000 |
| H17 | 0.983 | 8.517 | 4.358 | 0.000 | 0.000 | 0.000 | 0.0000 | -0.0001 | -0.0001 | 0.0000 |
| H18 | 3.810 | 6.821 | 3.961 | 0.000 | 0.000 | 0.000 | 0.0000 | 0.0000 | 0.0000 | 0.0000 |
| H19 | 2.490 | 8.482 | 1.389 | 0.000 | 0.000 | 0.000 | 0.0000 | -0.0001 | 0.0001 | 0.0000 |
| H20 | 0.777 | 3.327 | 5.986 | 0.000 | 0.000 | 0.000 | -0.0001 | -0.0002 | -0.0003 | 0.0000 |
| H21 | -1.693 | -0.430 | 4.833 | 0.000 | 0.000 | 0.000 | -0.0001 | 0.0004 | 0.0000 | 0.0000 |
| H22 | -5.067 | -2.148 | 1.691 | 0.000 | 0.000 | 0.000 | 0.0037 | 0.0045 | -0.0169 | 0.0000 |
| H23 | -4.715 | -1.334 | -1.516 | 0.000 | 0.000 | 0.000 | -0.0326 | 0.0102 | -0.0574 | 0.0000 |
| H24 | -0.889 | -4.252 | 1.651 | 0.000 | 0.000 | 0.000 | -0.0028 | 0.0040 | 0.0015 | 0.0000 |
| H25 | -4.666 | -6.822 | 0.386 | 0.000 | 0.000 | 0.000 | 0.0001 | 0.0001 | 0.0001 | 0.0000 |
| H26 | -4.172 | -5.907 | -2.792 | 0.000 | 0.000 | 0.000 | 0.0003 | -0.0002 | 0.0003 | 0.0000 |
| H27 | -1.895 | -7.787 | -1.206 | 0.000 | 0.000 | 0.000 | -0.0001 | -0.0007 | -0.0002 | 0.0000 |
| H28 | 3.520 | -3.393 | -5.529 | 0.000 | 0.000 | 0.000 | 0.0000 | 0.0001 | 0.0002 | 0.0000 |
| H29 | 5.916 | -3.325 | -3.176 | 0.000 | 0.000 | 0.000 | -0.0002 | 0.0001 | 0.0000 | 0.0000 |
| H30 | 3.693 | 0.890 | -1.577 | 0.000 | 0.000 | 0.000 | 0.0001 | 0.0000 | 0.0000 | 0.0000 |
| H31 | -2.484 | 2.402 | -2.694 | 0.000 | 0.000 | 0.000 | 0.0002 | 0.0003 | 0.0003 | 0.0000 |
| H32 | -0.025 | 6.170 | -1.532 | 0.000 | 0.000 | 0.000 | 0.0002 | 0.0004 | -0.0003 | 0.0000 |

Sum of the work: 0.0094 hartree. Energy above the relaxed shape: 0.0089 hartree

# COc1ccc(/C=C(\CCl)C2CC2)cc1

| atom | x (bohr) | y (bohr) | z (bohr) | dx (bohr) | dy (bohr) | dz (bohr) | Fx (hartree/bohr) | Fy (hartree/bohr) | Fz (hartree/bohr) | work (hartree) |
| --- | --- | --- | --- | --- | --- | --- | --- | --- | --- | --- |
| C1 | 7.289 | -0.461 | -6.669 | -0.099 | 0.101 | -0.028 | 0.0330 | -0.0467 | 0.0423 | 0.0046 |
| O2 | 4.778 | -0.719 | -7.165 | 0.008 | -0.087 | 0.004 | -0.0515 | 0.0156 | 0.0190 | 0.0008 |
| C3 | 3.136 | -0.467 | -5.108 | -0.041 | 0.053 | 0.049 | -0.0075 | -0.0074 | -0.0395 | 0.0010 |
| C4 | 0.601 | -0.574 | -5.587 | 0.000 | 0.082 | 0.137 | -0.0080 | -0.0195 | -0.1265 | 0.0095 |
| C5 | -1.250 | -0.662 | -3.887 | -0.088 | -0.085 | -0.084 | 0.0982 | 0.0251 | 0.0856 | 0.0090 |
| C6 | -0.472 | -0.247 | -1.347 | -0.037 | 0.076 | -0.082 | 0.0122 | -0.0201 | 0.0399 | 0.0026 |
| C7 | -2.428 | -0.213 | 0.656 | -0.025 | 0.059 | -0.034 | 0.0095 | -0.0180 | -0.0400 | 0.0000 |
| C8 | -2.454 | 0.985 | 2.799 | 0.003 | -0.108 | -0.033 | 0.0141 | 0.0619 | 0.0589 | 0.0043 |
| C9 | -0.502 | 3.069 | 3.458 | 0.006 | 0.032 | 0.006 | -0.0230 | -0.0299 | 0.0045 | 0.0005 |
| Cl10 | 1.695 | 1.957 | 5.777 | -0.021 | 0.024 | -0.016 | 0.0021 | 0.0010 | 0.0048 | 0.0000 |
| C11 | -4.493 | 0.859 | 4.800 | 0.050 | -0.011 | 0.100 | 0.0153 | 0.0119 | -0.0814 | 0.0038 |
| C12 | -4.171 | -0.761 | 6.883 | 0.080 | 0.096 | -0.069 | -0.0148 | -0.0505 | 0.0590 | 0.0051 |
| C13 | -6.027 | -1.504 | 4.697 | 0.112 | -0.043 | -0.225 | -0.0693 | 0.0857 | 0.1010 | 0.0171 |
| C14 | 2.177 | -0.333 | -0.609 | 0.035 | -0.107 | 0.125 | -0.1010 | 0.0136 | -0.0823 | 0.0076 |
| C15 | 3.678 | -0.288 | -2.658 | -0.268 | 0.026 | -0.005 | 0.1648 | 0.0007 | 0.0411 | 0.0222 |
| H16 | 8.238 | -0.712 | -8.401 | -0.094 | -0.008 | 0.055 | 0.0124 | 0.0070 | -0.0208 | 0.0012 |
| H17 | 7.938 | -2.142 | -5.465 | -0.013 | 0.004 | -0.017 | -0.0050 | 0.0194 | -0.0118 | -0.0002 |
| H18 | 7.884 | 1.173 | -5.602 | -0.034 | -0.035 | 0.122 | -0.0035 | 0.0127 | -0.0042 | 0.0004 |
| H19 | 0.138 | -0.798 | -7.741 | 0.102 | 0.036 | -0.063 | 0.0050 | 0.0049 | 0.0417 | 0.0010 |
| H20 | -3.055 | -0.666 | -4.172 | 0.097 | 0.031 | 0.091 | -0.1040 | -0.0045 | -0.0279 | 0.0064 |
| H21 | -3.994 | -1.390 | 0.247 | 0.038 | 0.066 | -0.062 | -0.0165 | -0.0112 | -0.0026 | 0.0006 |
| H22 | -1.480 | 4.699 | 4.259 | -0.099 | 0.002 | -0.030 | 0.0050 | -0.0015 | -0.0030 | 0.0002 |
| H23 | 0.600 | 3.475 | 1.845 | -0.001 | -0.105 | 0.028 | 0.0096 | 0.0128 | -0.0154 | 0.0009 |
| H24 | -5.470 | 2.636 | 5.025 | 0.023 | -0.004 | -0.078 | -0.0019 | 0.0009 | 0.0033 | 0.0002 |
| H25 | -2.640 | -2.128 | 7.093 | -0.085 | -0.139 | 0.074 | 0.0029 | 0.0148 | -0.0045 | 0.0013 |
| H26 | -4.997 | -0.190 | 8.764 | -0.064 | 0.009 | 0.007 | 0.0079 | -0.0090 | -0.0258 | 0.0004 |
| H27 | -5.779 | -3.003 | 3.610 | -0.062 | 0.031 | -0.083 | 0.0206 | -0.0591 | -0.0469 | -0.0004 |
| H28 | -8.080 | -1.160 | 5.362 | 0.038 | 0.049 | 0.024 | 0.0352 | -0.0111 | -0.0180 | -0.0002 |
| H29 | 2.812 | -0.036 | 1.150 | 0.033 | 0.104 | -0.055 | 0.0195 | 0.0036 | 0.0617 | 0.0012 |
| H30 | 5.976 | -0.189 | -2.168 | 0.053 | 0.063 | -0.011 | -0.0613 | -0.0035 | -0.0121 | 0.0017 |

Sum of the work: 0.1027 hartree. Energy above the relaxed shape: 0.1039 hartree

# CS(=O)(=O)C/C=C\CO

| atom | x (bohr) | y (bohr) | z (bohr) | dx (bohr) | dy (bohr) | dz (bohr) | Fx (hartree/bohr) | Fy (hartree/bohr) | Fz (hartree/bohr) | work (hartree) |
| --- | --- | --- | --- | --- | --- | --- | --- | --- | --- | --- |
| C1 | 2.190 | 4.045 | -0.064 | 0.213 | -0.303 | -0.199 | -0.0508 | 0.1284 | 0.0763 | 0.0325 |
| S2 | -0.284 | 2.768 | -1.239 | 0.328 | -0.067 | 0.079 | -0.2193 | -0.0559 | -0.0615 | 0.0365 |
| O3 | -1.277 | 3.868 | -3.621 | 0.000 | -0.351 | -0.075 | 0.0320 | 0.0123 | 0.0400 | 0.0037 |
| O4 | -2.611 | 2.230 | 0.641 | -0.115 | -0.194 | 0.031 | 0.1026 | 0.0299 | -0.0433 | 0.0095 |
| C5 | 0.666 | -0.111 | -2.419 | 0.075 | 0.061 | -0.148 | -0.0790 | -0.0904 | 0.1099 | 0.0139 |
| C6 | 1.824 | -1.870 | -0.281 | 0.024 | -0.251 | -0.120 | -0.0008 | 0.0729 | -0.0512 | 0.0061 |
| C7 | 0.748 | -2.899 | 1.653 | 0.085 | 0.215 | 0.126 | -0.0113 | -0.0857 | 0.0359 | 0.0074 |
| C8 | -1.979 | -3.801 | 1.769 | 0.094 | -0.002 | -0.045 | 0.0243 | 0.0760 | 0.0600 | 0.0003 |
| O9 | -3.492 | -2.730 | -0.003 | 0.263 | -0.017 | -0.072 | -0.0364 | 0.0155 | -0.0271 | 0.0039 |
| H10 | 3.410 | 4.577 | -1.382 | -0.064 | -0.011 | -0.134 | 0.0673 | 0.0078 | -0.0481 | -0.0010 |
| H11 | 1.381 | 6.189 | 0.764 | 0.108 | 0.009 | 0.012 | 0.0157 | -0.0538 | -0.0300 | -0.0004 |
| H12 | 2.335 | 3.353 | 1.706 | -0.258 | 0.117 | -0.039 | 0.0364 | -0.0366 | 0.0533 | 0.0079 |
| H13 | 1.718 | -0.007 | -3.897 | -0.203 | -0.235 | -0.108 | 0.0777 | 0.0188 | -0.0902 | 0.0052 |
| H14 | -1.156 | -1.014 | -3.152 | -0.091 | 0.102 | -0.109 | 0.0215 | 0.0173 | 0.0159 | 0.0010 |
| H15 | 3.667 | -1.368 | 0.191 | -0.160 | 0.023 | 0.181 | 0.0403 | 0.0029 | -0.0090 | 0.0040 |
| H16 | 2.202 | -3.895 | 2.978 | 0.334 | 0.106 | 0.049 | -0.0337 | 0.0225 | -0.0145 | 0.0048 |
| H17 | -2.203 | -5.700 | 1.648 | 0.040 | 0.144 | 0.047 | 0.0036 | -0.0608 | -0.0073 | 0.0045 |
| H18 | -2.470 | -3.337 | 3.799 | 0.161 | 0.031 | 0.037 | -0.0083 | -0.0024 | -0.0165 | 0.0010 |
| H19 | -3.980 | -0.946 | 0.251 | -0.145 | -0.023 | -0.170 | 0.0182 | -0.0187 | 0.0073 | 0.0017 |

Sum of the work: 0.1423 hartree. Energy above the relaxed shape: 0.1525 hartree